# Tautomeric equilibria (calculated, gas phase, 298.15 K, ±0.5 kcal/mol)

| tautomer A | tautomer B | ΔH (A to B) (kcal/mol) | ΔG (A to B) (kcal/mol) |
| --- | --- | --- | --- |
| C=C(O)CCN(C=O)COc1ccccc1 | CC(=O)CCN(C=O)COc1ccccc1 | -10.1 | -11.8 |
| CC(O)=CCN(C=O)COc1ccccc1 | CC(=O)CCN(C=O)COc1ccccc1 | -7.5 | -8.7 |
| C=C(O)CN(C)C=O | CC(=O)CN(C)C=O | -8.8 | -10.2 |
| CC(O)=CN(C)C=O | CC(=O)CN(C)C=O | -5.5 | -6.9 |
| C=C(O)CN(C=O)CN=C(C)O | CC(=O)CN(C=O)CNC(C)=O | -24.9 | -25.7 |
| CC(O)=CN(C=O)CN=C(C)O | CC(=O)CN(C=O)CNC(C)=O | -20.3 | -20.9 |
| C=C(O)NCN(C=O)C=C(C)O | CC(=O)CN(C=O)CNC(C)=O | -35.7 | -36.2 |
| CC(=O)NCN(C=O)C=C(C)O | CC(=O)CN(C=O)CNC(C)=O | -12.9 | -12.0 |
| CC(O)=CN(C=O)CS(C)=O | CC(=O)CN(C=O)CS(C)=O | -3.9 | -5.5 |
| C=C(O)CN(C=O)CS(C)=O | CC(=O)CN(C=O)CS(C)=O | -10.8 | -12.5 |
| CC(O)=NCN(C=O)CC(C)(C)C | CC(=O)NCN(C=O)CC(C)(C)C | -14.8 | -15.5 |
| C=C(O)NCN(C=O)CC(C)(C)C | CC(=O)NCN(C=O)CC(C)(C)C | -26.3 | -27.9 |
| CC(O)=NCN(C=O)CCC#N | CC(=O)NCN(C=O)CCC#N | -12.3 | -12.8 |
| C=C(O)NCN(C=O)CCC#N | CC(=O)NCN(C=O)CCC#N | -27.1 | -28.3 |